**Enthalpies of homolysis, calculated (gas phase, 298.15 K, some bonds left out, ±0.5 kcal/mol)**

**NN=CC=CB(O)O**

bond: radicals formed; enthalpy of homolysis (kcal/mol)
N-N: [NH2] (amino radical) + [N]=CC=CB(O)O; 65.4
C-C: [CH]=NN + [CH]=CB(O)O; 107.2
C-B: [CH]=CC=NN + O[B]O; 117.7
B-O: NN=CC=C[B]O + [OH] (hydroxyl radical); 148.2
N-H: [NH]N=CC=CB(O)O + [H] (hydrogen atom); 86.3
C-H: NN=[C]C=CB(O)O + [H] (hydrogen atom); 99.5
C-H: NN=C[C]=CB(O)O + [H] (hydrogen atom); 97.4
C-H: NN=CC=[C]B(O)O + [H] (hydrogen atom); 105.8
O-H: NN=CC=CB([O])O + [H] (hydrogen atom); 116.2

**COC(=O)CC(=O)OCC(F)(F)F**

C-O: [CH3] (methyl radical) + [O]C(=O)CC(=O)OCC(F)(F)F; 89.9
C-O: C[O] (methoxy radical) + O=[C]CC(=O)OCC(F)(F)F; 100.9
C-C: CO[C]=O + [CH2]C(=O)OCC(F)(F)F; 87.5
C-C: [CH2]C(=O)OC + O=[C]OCC(F)(F)F; 88.8
C-O: COC(=O)C[C]=O + [O]CC(F)(F)F; 99.9
C-O: COC(=O)CC([O])=O + [CH2]C(F)(F)F; 89.0
C-C: [CH2]OC(=O)CC(=O)OC + F[C](F)F; 96.7
C-F: COC(=O)CC(=O)OC[C](F)F + [F] (fluorine atom); 127.4
C-H: [CH2]OC(=O)CC(=O)OCC(F)(F)F + [H] (hydrogen atom); 100.1
C-H: COC(=O)[CH]C(=O)OCC(F)(F)F + [H] (hydrogen atom); 96.9
C-H: COC(=O)CC(=O)O[CH]C(F)(F)F + [H] (hydrogen atom); 100.4

**CS(=O)(=O)C1CCSCN1**

C-S: [CH3] (methyl radical) + O=[S](=O)C1CCSCN1; 72.9
C-S: C[S](=O)=O + [CH]1CCSCN1; 68.2
C-H: [CH2]S(=O)(=O)C1CCSCN1 + [H] (hydrogen atom); 105.2
C-H: CS(=O)(=O)C1[CH]CSCN1 + [H] (hydrogen atom); 100.0
C-H: CS(=O)(=O)C1C[CH]SCN1 + [H] (hydrogen atom); 93.6
C-H: CS(=O)(=O)C1CCS[CH]N1 + [H] (hydrogen atom); 93.7
N-H: CS(=O)(=O)C1CCSC[N]1 + [H] (hydrogen atom); 97.6